Computed binding of pairs of molecules (gas phase, best geometry found, against the relaxed molecules far apart, ±0.004 eV)

{"pair": "[F-] (fluoride) with CS(C)=O (dimethyl sulfoxide)", "energy_gained_on_contact_ev": 1.299}
{"pair": "CS (methanethiol) with CS(C)=O (dimethyl sulfoxide)", "energy_gained_on_contact_ev": 0.237}
{"pair": "COC=O (methyl formate) with NC(N)=O (urea)", "energy_gained_on_contact_ev": 0.356}
{"pair": "C=CCO (allyl alcohol) with c1cc[nH]c1 (pyrrole)", "energy_gained_on_contact_ev": 0.280}
{"pair": "O=C1C[C@@H]1S with CS (methanethiol)", "energy_gained_on_contact_ev": 0.240}
{"pair": "CC(C)CCBr with CCl (chloromethane)", "energy_gained_on_contact_ev": 0.142}